## Calculated bond strengths (gas phase, 298.15 K, ±0.02 eV)

### FC(F)(F)c1ccc2cc(Br)oc2c1

bond	radicals formed	bond dissociation enthalpy (eV)
C-H	FC(F)(F)c1ccc2[c]c(Br)oc2c1 + hydrogen atom ([H])	5.273
C-F	fluorine atom ([F]) + F[C](F)c1ccc2cc(Br)oc2c1	5.147
C-H	FC(F)(F)c1[c]c2oc(Br)cc2cc1 + hydrogen atom ([H])	5.070
C-H	FC(F)(F)c1[c]cc2cc(Br)oc2c1 + hydrogen atom ([H])	4.973
C-H	FC(F)(F)c1c[c]c2cc(Br)oc2c1 + hydrogen atom ([H])	4.956
C-C	F[C](F)F + Brc1cc2cc[c]cc2o1	4.800
C-Br	FC(F)(F)c1ccc2c[c]oc2c1 + bromine atom ([Br])	3.728

### O=P(O)(O)OC([SiH3])CO

bond	radicals formed	bond dissociation enthalpy (eV)
O-P	O=[P](O)OC([SiH3])CO + hydroxyl radical ([OH])	5.415
O-H	[O]P(=O)(O)OC([SiH3])CO + hydrogen atom ([H])	5.069
O-H	[O]CC([SiH3])OP(=O)(O)O + hydrogen atom ([H])	4.726
O-P	O=[P](O)O + [O]C([SiH3])CO	4.637
C-O	[CH2]C([SiH3])OP(=O)(O)O + hydroxyl radical ([OH])	4.202
C-H	O=P(O)(O)OC([SiH3])[CH]O + hydrogen atom ([H])	4.090
C-H	O=P(O)(O)O[C]([SiH3])CO + hydrogen atom ([H])	4.050
Si-H	O=P(O)(O)OC([SiH2])CO + hydrogen atom ([H])	3.997
C-O	[O]P(=O)(O)O + OC[CH][SiH3]	3.936
C-C	O=P(O)(O)O[CH][SiH3] + [CH2]O	3.712
C-Si	O=P(O)(O)O[CH]CO + [SiH3]	3.517

### CCCC(C=O)CC=O

bond	radicals formed	bond dissociation enthalpy (eV)
C-H	[CH2]CCC(C=O)CC=O + hydrogen atom ([H])	4.405
C-H	CC[CH]C(C=O)CC=O + hydrogen atom ([H])	4.269
C-H	C[CH]CC(C=O)CC=O + hydrogen atom ([H])	4.260
C-H	CCCC([CH]C=O)C=O + hydrogen atom ([H])	3.965
C-H	CCCC(C=O)C[C]=O + hydrogen atom ([H])	3.902
C-H	CCCC([C]=O)CC=O + hydrogen atom ([H])	3.901
C-C	methyl radical ([CH3]) + [CH2]CC(C=O)CC=O	3.863
C-C	ethyl radical ([CH2]C) + [CH2]C(C=O)CC=O	3.827
C-H	CCC[C](C=O)CC=O + hydrogen atom ([H])	3.789
C-C	[CH2]C(C=O)CCC + formyl radical ([CH]=O)	3.639
C-C	CCC[CH]CC=O + formyl radical ([CH]=O)	3.585
C-C	[CH2]CC + O=C[CH]CC=O	3.467
C-C	CCC[CH]C=O + [CH2]C=O	3.159